# Calculated reaction energies (gas phase, 298.15 K, ±0.5 kcal/mol)

reaction: type, heat of reaction (kcal/mol), ΔG (kcal/mol), log10 K
- CCN(C)[N+](=O)[O-] + chlorine (ClCl) ⇌ CCN(CCl)[N+](=O)[O-] + hydrogen chloride (Cl): chlorination of a saturated carbon, -28.5, -27.8, 20.3
- CCN(C)[N+](=O)[O-] + methane (C) ⇌ ethane (CC) + CN(C)[N+](=O)[O-]: exchange of groups with methane, 4.7, 3.5, -2.5
- N#CCC(=C=O)C=O + methane (C) ⇌ formaldehyde (C=O) + CC(=C=O)CC#N: exchange of groups with methane, 15.6, 14.0, -10.2
- N#CCC(=C=O)C=O + hydrogen cyanide (C#N) ⇌ N#CCC(=C=O)C(O)C#N: addition of hydrogen cyanide to the carbonyl group, -4.3, 6.4, -4.7
- CC#CC=CC=NC + hydrogen ([H][H]) ⇌ CC=CC=CC=NC: hydrogenation of the C#C bond to C=C, -39.9, -30.3, 22.2
- CC#CC=CC=NC + hydrogen bromide (Br) ⇌ CC#CCC(Br)C=NC: addition of hydrogen bromide to the C=C bond, -10.2, 0.3, -0.2
- OCC=CCCO + methane (C) ⇌ allyl alcohol (C=CCO) + 1-propanol (CCCO): exchange of groups with methane, 6.0, 2.8, -2.1
- OCC=CCCO ⇌ C=CC=CCO + water (O): loss of water, 5.3, -6.8, 5.0